Computed enthalpies of isomers (isolated molecules, 298.15 K)

C4H4BFN2O4 (±0.2 kcal/mol):

{"isomer": "O/N=C\\c1oc(F)nc1B(O)O", "relative_enthalpy_kcal_per_mol": 2.2}
{"isomer": "O/N=C/c1oc(F)nc1B(O)O", "relative_enthalpy_kcal_per_mol": 0.0}

C7H13NO3 (±0.2 kcal/mol):

{"isomer": "CC[C@H]1CCC[C@@H]([N+](=O)[O-])O1", "relative_enthalpy_kcal_per_mol": 2.3}
{"isomer": "CC[C@H]1CCC[C@H]([N+](=O)[O-])O1", "relative_enthalpy_kcal_per_mol": 0.0}

C9H12N4O2S (±0.7 kcal/mol):

{"isomer": "CC(=O)NC#CNN(C)c1cc(CO)sn1", "relative_enthalpy_kcal_per_mol": 43.0}
{"isomer": "COCSc1ccnn1/C(C#CCN)=N/O", "relative_enthalpy_kcal_per_mol": 85.4}
{"isomer": "CCOc1c(CCO)c(S)nc2n[nH]nc12", "relative_enthalpy_kcal_per_mol": 2.1}
{"isomer": "CSc1nccc2c1[C@](/C=N/O)(NN)[C@@H]2O", "relative_enthalpy_kcal_per_mol": 60.3}
{"isomer": "CS[C@H]1CO[C@@H](NC(=O)c2cnncn2)C1", "relative_enthalpy_kcal_per_mol": 0.0}

C15H15N (±0.7 kcal/mol):

{"isomer": "C=C(C)c1cccc(-c2ccc(N)cc2)c1", "relative_enthalpy_kcal_per_mol": 11.5}
{"isomer": "c1ccc(Cc2cncc(C3CC3)c2)cc1", "relative_enthalpy_kcal_per_mol": 29.8}
{"isomer": "C=CCc1cccc(-c2ccc(N)cc2)c1", "relative_enthalpy_kcal_per_mol": 15.6}
{"isomer": "CC(C)(C)c1ccc2cccc(C#N)c2c1", "relative_enthalpy_kcal_per_mol": 0.0}
{"isomer": "C#Cc1ccc2ccc(C(C)(C)C)cc2n1", "relative_enthalpy_kcal_per_mol": 39.2}
{"isomer": "C=C(C)c1ccc(-c2ccc(N)cc2)cc1", "relative_enthalpy_kcal_per_mol": 11.5}
{"isomer": "c1cc(-c2ccc(C3CCC3)cc2)ccn1", "relative_enthalpy_kcal_per_mol": 26.6}
{"isomer": "c1cc(-c2ccncc2)cc(C2CCC2)c1", "relative_enthalpy_kcal_per_mol": 26.5}
{"isomer": "C#Cc1ccc2ccc(C(C)(C)C)nc2c1", "relative_enthalpy_kcal_per_mol": 36.0}
{"isomer": "C=CCc1ccc(-c2ccc(N)cc2)cc1", "relative_enthalpy_kcal_per_mol": 15.8}
{"isomer": "c1cc2ccc(C3CC3)nc2cc1C1CC1", "relative_enthalpy_kcal_per_mol": 38.7}
{"isomer": "Nc1ccc(-c2ccc(C3CC3)cc2)cc1", "relative_enthalpy_kcal_per_mol": 21.1}